# Geometry, calculated (isolated molecules, Å, at the energy minimum)

30
C11H11BrN4O3
C 0.4044 -1.5066 -1.3952
C -0.6930 -0.0148 2.3159
N -0.5963 -1.7816 0.7580
H 0.6508 -3.3810 -4.7933
N -0.4466 1.1880 2.6759
N -1.7615 1.4099 5.9563
N 0.3174 0.3308 0.1413
C -0.8398 1.5885 3.9328
H 2.0539 2.3937 -2.3743
O -1.4931 0.7458 4.7627
C -0.0033 -1.6639 -3.6936
C -1.2675 2.6135 5.8077
H -0.1817 3.6583 4.1283
H -0.0328 -0.5769 -3.7799
O 1.2746 0.5974 -1.9298
H -1.0143 -2.0358 -3.5116
C 0.6598 -0.1647 -1.0293
H 2.1767 1.9593 -0.6442
C -0.2950 -0.5068 0.9865
C 0.6064 -2.3008 -4.9140
H -1.1957 -0.7461 2.9449
C -0.6669 2.7938 4.5394
H -1.3616 3.3115 6.6222
H 0.6189 2.4712 -1.3092
C -0.2436 -2.2575 -0.4322
H 0.0044 -2.0710 -5.7916
C 1.5452 1.9470 -1.5282
H 1.6147 -1.9251 -5.0735
Br -0.6563 -4.0538 -0.8027
O 0.8217 -2.0223 -2.5694
SMILES: CCOc1c(Br)nc(/C=N/c2ccno2)nc1OC

46
C16H23N3O3S
H -3.1329 3.1394 1.3193
C -0.5705 3.8172 1.4383
C -1.4650 1.0914 -0.0822
C 0.0635 2.4345 1.4714
H 5.7703 -2.2856 -0.4622
C 1.2608 0.4085 -1.9244
O 3.2640 -1.5287 -0.6384
H -0.7731 1.5949 -0.7594
H -3.3168 -0.3499 1.8391
H -2.3350 -1.0961 -2.1133
O -3.2480 -1.9284 -0.6690
H -0.3632 0.3577 1.6299
O -1.7449 -0.3416 -1.9513
H 0.2041 4.5820 1.4917
H -3.6290 1.1327 0.1266
H 3.6325 -3.5570 -0.3951
C -2.5637 -1.2754 0.0864
H -1.8671 -1.3221 2.1146
H 0.5987 2.3433 2.4202
H -3.0147 1.7524 -1.3910
H 1.3378 1.3888 -1.4540
C -2.8003 -1.2703 1.5650
C -2.9580 3.1519 0.2428
H -1.7180 1.3691 2.0657
C -1.4850 -0.3631 -0.5857
C 5.2646 -2.5614 -1.3848
C 1.6706 -3.4350 1.3103
N -0.1782 -1.0011 -0.3615
N -0.0956 -2.0359 0.4835
H 0.8141 2.3616 0.6809
H -3.8128 3.6504 -0.2118
H 5.7090 -3.4807 -1.7626
H -1.2251 3.9577 2.3012
H 2.2097 0.2039 -2.4155
H 5.4202 -1.7723 -2.1176
S -1.5308 4.2274 -0.0398
C 3.7946 -2.7701 -1.1325
H 3.2624 -3.0360 -2.0489
C -0.9067 1.2585 1.3420
H -3.4329 -2.1178 1.8110
N 2.1053 -4.2844 1.9669
C 1.9357 -1.5479 -0.3853
C 1.1972 -2.3756 0.4863
C -2.8319 1.7375 -0.3180
C 1.0186 -0.6667 -0.9252
H 0.4657 0.4424 -2.6636
SMILES: CCOc1c(C#N)nn([C@@](O)(C(C)=O)[C@@H]2CCCSCC2)c1C